**Reaction energies, computed (gas phase, 298.15 K, from a machine-learned potential, ±0.03 eV)**

| reaction | reaction enthalpy (eV) | ΔG (eV) | log10 K |
| --- | --- | --- | --- |
| CC#CCN=C(C)OC + ClCl -> COC(C)=NCC#CCCl + Cl | -1.066 | -1.019 | 17.2 |
| CC#CCN=C(C)OC + C -> CC + CC#CCN=COC | 0.332 | 0.300 | -5.1 |
| CC#CCN=C(C)OC + ClCl -> CC#CCN=C(C)OCCl + Cl | -1.267 | -1.241 | 21.0 |
| CC#CCN=C(C)OC + [H][H] -> CC=CCN=C(C)OC | -1.734 | -1.306 | 22.1 |
| CC#CCN=C(C)OC + C -> C#CC + CCN=C(C)OC | 0.169 | 0.148 | -2.5 |
| CC#CCN=C(C)OC + [H][H] -> CC#CCNC(C)OC | -0.533 | -0.141 | 2.4 |
| CC#CCN=C(CC(N)=O)OC + O -> CC#CCN=C(CC(=O)O)OC + N | 0.160 | 0.119 | -2.0 |
| CC#CCN=C(CC(N)=O)OC + ClCl -> CC#CCN=C(CC(N)=O)OCCl + Cl | -1.211 | -1.188 | 20.1 |
| CC#CCN=C(CC(N)=O)OC + [H][H] -> CC=CCN=C(CC(N)=O)OC | -1.694 | -1.316 | 22.3 |
| CC#CCN=C(CC(N)=O)OC + C -> CC#CCN=C(C)OC + CC(N)=O | 0.155 | -0.067 | 1.1 |
| CC#CCN=C(CC(N)=O)OC + [H][H] -> CC#CCNC(CC(N)=O)OC | -0.547 | -0.207 | 3.5 |
| CC#CCN=C(CC(N)=O)OC + ClCl -> CC#CC(Cl)N=C(CC(N)=O)OC + Cl | -1.141 | -1.155 | 19.5 |
| CC#CCN=C(CC(N)=O)OC + C -> C#CC + CCN=C(CC(N)=O)OC | 0.217 | 0.150 | -2.5 |